**Conformers, calculated (isolated molecules, atoms numbered as in the SMILES, hydrogens last, ±0.4 kJ/mol)**

N#C[C@H]1CCO[C@H]2CCCCC[C@@H]12:

conformer: shape, ΔE (kJ/mol)
1: C2 on C3 equatorial; C8 on C7 equatorial; C12 on C13 axial, 0.00
2: C2 on C3 equatorial; C8 on C7 equatorial; C12 on C13 axial, 9.74
3: C2 on C3 equatorial; C8 on C7 equatorial; C12 on C13 axial, 14.32
4: differs in other angles, 18.66
5: differs in other angles, 26.33

N#C[C@H]1CCO[C@H]2CCCCN[C@]12/C=N/c1ccncc1:

1: N12-C13-C14-N15 156°; C14-N15-C16-C17 -48°; C2 on C3 equatorial; C8 on C7 equatorial; N12 on C13 equatorial; C14 on C13 axial, 0.00
2: N12-C13-C14-N15 -14°; C14-N15-C16-C17 -121°; C2 on C3 equatorial; C8 on C7 equatorial; N12 on C13 equatorial; C14 on C13 axial, 2.78
3: N12-C13-C14-N15 -26°; C14-N15-C16-C17 -133°, 6.19
4: N12-C13-C14-N15 -19°; C14-N15-C16-C17 -133°, 9.93

N#C[C@H]1CCO[C@H]2CCCCN[C@@]12/C=N\c1ccncc1:

1: N12-C13-C14-N15 8°; C14-N15-C16-C17 -109°; C2 on C3 equatorial; C8 on C7 equatorial; N12 on C13 axial; C14 on C13 equatorial, 0.00
2: N12-C13-C14-N15 -175°; C14-N15-C16-C17 97°; C2 on C3 equatorial; C8 on C7 equatorial; N12 on C13 axial; C14 on C13 equatorial, 4.23